**Computed electron affinities of radicals (gas phase, 298.15 K, from a machine-learned potential, ±2 kJ/mol)**

radical	anion	electron affinity (kJ/mol)
CN(C)c1cccc2ccc(C[O])cc12	CN(C)c1cccc2ccc(C[O-])cc12	212.9
O=C[C]1CC1C1CCC1	O=C[C-]1CC1C1CCC1	183.6